## Bonds broken and formed, computed (gas phase, 298.15 K, bond dissociation enthalpies in kJ/mol, machine-learned potential, ±1.8 kJ/mol)

CCC(=NC)OC + [H][H] → CCC(O)=NC + C
Broken: O-C in CCC(=NC)OC 297.8, H-H in [H][H] 435.4
Formed: O-H in CCC(O)=NC 392.6, C-H in C 438.0
ΔH = 733.2 - 830.6 = -97.4 kJ/mol